## Bond dissociation enthalpies of Nc1nc(=O)[nH]cc1CC(=O)O (computed, isolated molecules, 298.15 K, ±2 kJ/mol)

{"bond": "C-H", "radicals_formed": "Nc1nc(=O)[nH][c]c1CC(=O)O + hydrogen atom, [H]", "bond_dissociation_enthalpy_kj_per_mol": 469.3}
{"bond": "O-H", "radicals_formed": "Nc1nc(=O)[nH]cc1CC([O])=O + hydrogen atom, [H]", "bond_dissociation_enthalpy_kj_per_mol": 467.7}
{"bond": "C-O", "radicals_formed": "Nc1nc(=O)[nH]cc1C[C]=O + hydroxyl radical, [OH]", "bond_dissociation_enthalpy_kj_per_mol": 462.8}
{"bond": "C-N", "radicals_formed": "amino radical, [NH2] + O=C(O)Cc1[c]nc(=O)[nH]c1", "bond_dissociation_enthalpy_kj_per_mol": 453.0}
{"bond": "N-H", "radicals_formed": "[NH]c1nc(=O)[nH]cc1CC(=O)O + hydrogen atom, [H]", "bond_dissociation_enthalpy_kj_per_mol": 447.0}
{"bond": "C-C", "radicals_formed": "Nc1[c]c[nH]c(=O)n1 + [CH2]C(=O)O", "bond_dissociation_enthalpy_kj_per_mol": 432.1}
{"bond": "N-H", "radicals_formed": "NC1=NC(=O)[N]C=C1CC(=O)O + hydrogen atom, [H]", "bond_dissociation_enthalpy_kj_per_mol": 423.7}
{"bond": "C-H", "radicals_formed": "Nc1nc(=O)[nH]cc1[CH]C(=O)O + hydrogen atom, [H]", "bond_dissociation_enthalpy_kj_per_mol": 348.7}
{"bond": "C-C", "radicals_formed": "[CH2]c1c[nH]c(=O)nc1N + O=[C]O", "bond_dissociation_enthalpy_kj_per_mol": 340.1}